Computed acidities (gas phase, 298.15 K, from a machine-learned potential, ±0.5 kcal/mol):

CC(C)C1CCCC1[N+](=O)[O-]:

| ion formed | atom | deprotonation enthalpy (kcal/mol) |
| --- | --- | --- |
| CC(C)C1CCC[C-]1[N+](=O)[O-] | C | 354.6 |

O=P(O)(O)c1ccc(CO)cc1:

| ion formed | atom | deprotonation enthalpy (kcal/mol) |
| --- | --- | --- |
| O=P([O-])(O)c1ccc(CO)cc1 | O | 325.5 |
| O=P(O)(O)c1ccc(C[O-])cc1 | O | 361.6 |

N#CCNS(=O)(=O)CBr:

| ion formed | atom | deprotonation enthalpy (kcal/mol) |
| --- | --- | --- |
| N#CC[N-]S(=O)(=O)CBr | N | 326.4 |
| N#CCNS(=O)(=O)[CH-]Br | C | 346.4 |
| N#C[CH-]NS(=O)(=O)CBr | C | 348.4 |

Oc1cc(Br)no1:

| ion formed | atom | deprotonation enthalpy (kcal/mol) |
| --- | --- | --- |
| [O-]c1cc(Br)no1 | O | 321.0 |

COCC#CCS(C)(=O)=O:

| ion formed | atom | deprotonation enthalpy (kcal/mol) |
| --- | --- | --- |
| COCC#C[CH-]S(C)(=O)=O | C | 347.3 |
| [CH2-]S(=O)(=O)CC#CCOC | C | 360.9 |